Distorted molecules, calculated positions (Å) and forces (eV/Å, ±0.009). Atoms in the order of the SMILES, hydrogens last

NC[C@H](COc1ccccc1)C(N)=O

Energy above the relaxed shape: 2.58 eV

N1: at (-0.75, -3.61, 0.12); force (1.35, -0.72, -0.73)
C2: at (-0.90, -2.15, 0.34); force (-0.57, -2.27, -0.66)
C3: at (-0.75, -1.38, -0.96); force (-0.74, 2.50, 2.96)
C4: at (-0.45, 0.12, -0.55); force (-6.36, -1.84, -3.23)
O5: at (0.69, 0.14, 0.03); force (4.61, 3.01, 3.18)
C6: at (1.07, 1.46, 0.50); force (5.82, -5.61, 2.29)
C7: at (2.35, 1.43, 1.29); force (-2.29, -1.37, -1.44)
C8: at (2.86, 2.64, 1.78); force (-2.96, -2.37, -2.40)
C9: at (2.18, 3.75, 1.46); force (-2.11, 4.62, -0.20)
C10: at (0.91, 3.73, 0.70); force (5.28, 3.51, 3.43)
C11: at (0.48, 2.60, 0.23); force (-6.16, -1.15, -3.44)
C12: at (-1.92, -1.47, -1.87); force (0.90, -2.04, 1.08)
N13: at (-2.29, -2.76, -2.05); force (-5.02, 2.79, -4.28)
O14: at (-2.44, -0.52, -2.36); force (-1.19, 1.45, -1.04)
H15: at (-0.97, -4.21, 0.91); force (-0.07, 0.60, -0.01)
H16: at (0.24, -3.85, -0.13); force (-1.13, 0.44, 0.32)
H17: at (-0.23, -1.85, 1.09); force (0.84, 0.92, 0.74)
H18: at (-1.90, -2.05, 0.68); force (-0.82, 0.40, 0.47)
H19: at (0.08, -1.72, -1.42); force (2.66, -1.08, -1.65)
H20: at (-1.36, 0.43, 0.08); force (1.19, 0.02, -0.55)
H21: at (-0.52, 0.63, -1.53); force (0.12, 0.49, 0.40)
H22: at (2.85, 0.43, 1.46); force (-0.74, 1.35, -0.24)
H23: at (3.69, 2.60, 2.32); force (3.27, 0.24, 2.12)
H24: at (2.57, 4.78, 1.87); force (-0.93, -2.09, -0.98)
H25: at (0.44, 4.67, 0.54); force (-0.54, 0.66, -0.25)
H26: at (-0.51, 2.58, -0.33); force (1.53, 0.05, 0.68)
H27: at (-1.92, -3.52, -1.64); force (1.53, -2.49, 1.85)
H28: at (-3.19, -2.85, -2.66); force (2.50, -0.03, 1.60)

N[C@H](O)/C=C\c1ccco1

Energy above the relaxed shape: 1.37 eV

N1: at (3.10, -0.19, -0.96); force (-1.27, -7.76, 2.29)
C2: at (1.68, -0.20, -0.78); force (1.72, -1.38, -1.19)
O3: at (1.09, -0.19, -2.09); force (0.84, 0.18, 0.16)
C4: at (1.40, 0.95, 0.03); force (-4.35, 1.12, 2.19)
C5: at (0.22, 1.19, 0.72); force (1.54, 0.42, -0.09)
C6: at (-0.93, 0.34, 0.81); force (-2.04, -0.06, 0.04)
C7: at (-2.16, 0.43, 1.56); force (4.15, 0.89, -1.03)
C8: at (-2.94, -0.63, 1.14); force (-3.44, 0.43, 1.76)
C9: at (-2.34, -1.24, 0.17); force (3.74, -3.44, -4.94)
O10: at (-1.01, -0.69, -0.14); force (-3.30, 0.12, 2.44)
H11: at (3.41, 0.51, -1.44); force (1.93, 5.36, -3.45)
H12: at (3.33, -1.06, -1.52); force (-0.13, 1.59, 1.04)
H13: at (1.44, -1.16, -0.29); force (-0.22, 0.44, -0.02)
H14: at (0.16, -0.13, -1.97); force (-1.36, 0.01, 0.05)
H15: at (2.09, 1.72, 0.14); force (1.33, 0.91, -0.17)
H16: at (0.14, 2.12, 1.31); force (0.11, -0.69, -0.40)
H17: at (-2.31, 1.18, 2.32); force (-0.21, -0.04, 0.11)
H18: at (-3.96, -0.91, 1.43); force (0.78, 0.31, 0.10)
H19: at (-2.56, -2.16, -0.46); force (0.21, 1.61, 1.12)